# Calculated proton affinities (isolated molecules, 298.15 K, from a machine-learned potential, ±2 kJ/mol)

## CC#CCC#CCC(C)=O

ion formed           atom  proton affinity (kJ/mol)
CC#CCC#CCC(C)=[OH+]  O     856

## C=Cc1ccc(CC)nn1

ion formed           atom  proton affinity (kJ/mol)
C=Cc1ccc(CC)[nH+]n1  N     954
C=Cc1ccc(CC)n[nH+]1  N     954

## CS(=O)(=O)c1csc(Cl)n1

ion formed                 atom  proton affinity (kJ/mol)
CS(=O)(=O)c1csc(Cl)[nH+]1  N     862
CS(=O)(=[OH+])c1csc(Cl)n1  O     821

## CN(CC(N)=O)C(=O)CF

ion formed              atom  proton affinity (kJ/mol)
CN(CC(N)=O)C(=[OH+])CF  O     908
CN(CC(N)=[OH+])C(=O)CF  O     907

## CSc1ccc(-c2ccc(N)cc2)cc1

ion formed                     atom  proton affinity (kJ/mol)
CSc1ccc(-c2ccc([NH3+])cc2)cc1  N     890
C[SH+]c1ccc(-c2ccc(N)cc2)cc1   S     866

## C=CCC(C)OC(=O)C[SiH3]

ion formed                 atom  proton affinity (kJ/mol)
C=CCC(C)OC(=[OH+])C[SiH3]  O     862
C=CCC(C)[OH+]C(=O)C[SiH3]  O     799